Isomers of C11H11N (computed, isolated molecules, 298.15 K, from a machine-learned potential, ±0.9 kJ/mol)

isomer: ΔH relative to the lowest isomer listed (kJ/mol)
C#Cc1cccc(/C=C/CN)c1: 0.0
C#Cc1cccc(/C=C\CN)c1: 8.3